Calculated acidities (isolated molecules, 298.15 K, ±0.019 eV):

**CSC=CB(O)O**

ion formed,atom,deprotonation enthalpy (eV)
CSC=CB([O-])O,O,15.423

**CSC=CCC(C)=O**

ion formed,atom,deprotonation enthalpy (eV)
CSC=C[CH-]C(C)=O,C,15.054
[CH2-]C(=O)CC=CSC,C,15.793

**CSC=CCCO**

ion formed,atom,deprotonation enthalpy (eV)
CSC=CCC[O-],O,16.164

**CSC=CCO**

ion formed,atom,deprotonation enthalpy (eV)
CSC=CC[O-],O,16.020

**CSC=CN**

ion formed,atom,deprotonation enthalpy (eV)
CSC=C[NH-],N,15.775

**C[Si](C)(C)C=CCO**

ion formed,atom,deprotonation enthalpy (eV)
C[Si](C)(C)C=CC[O-],O,16.082

**C[Si](C)(C)C=CN**

ion formed,atom,deprotonation enthalpy (eV)
C[Si](C)(C)C=C[NH-],N,15.809